**Conformers of C[S@](=O)[C@H]1C[C@@H]1/C=C\c1ccc(F)cc1, computed (isolated molecules, atoms numbered as in the SMILES, hydrogens last, from a machine-learned potential, ±0.4 kJ/mol)**

conformer: shape, ΔE (kJ/mol)
- 1: C1-S2-C4-C5 77°; C5-C6-C7-C8 -118°; C7-C8-C9-C10 146°, 0.00
- 2: C1-S2-C4-C5 78°; C5-C6-C7-C8 -116°; C7-C8-C9-C10 -37°, 0.05
- 3: C1-S2-C4-C5 79°; C5-C6-C7-C8 47°; C7-C8-C9-C10 -149°, 3.33